# Bonds broken and formed (calculated, gas phase, 298.15 K, bond dissociation enthalpies in kcal/mol, ±0.4 kcal/mol)

CBCF + C (methane) -> CBC + CF (fluoromethane)
Broken: B-C in CBCF 102.6, C-H in C (methane) 104.7
Formed: B-C in CBC 104.4, C-H in CF (fluoromethane) 101.0
ΔH = 207.3 - 205.4 = 1.9 kcal/mol